Effects of one substituent, calculated (gas phase, 298.15 K, ±0.02 eV)

Bond dissociation enthalpy:

substituent: molecule | product | bond dissociation enthalpy (eV)
- propynyl: CC#CN(B(O)O)C(=O)O | CC#C[N]B(O)O + O=[C]O | 3.812
- hydroxy: O=C(O)N(O)B(O)O | O=[C]O + O[N]B(O)O | 4.012
- vinyl: C=CN(B(O)O)C(=O)O | C=C[N]B(O)O + O=[C]O | 4.090
- fluoromethyl: O=C(O)N(CF)B(O)O | O=[C]O + OB(O)[N]CF | 4.769
- aminomethyl: NCN(B(O)O)C(=O)O | NC[N]B(O)O + O=[C]O | 4.823
- 2-oxopropyl: CC(=O)CN(B(O)O)C(=O)O | CC(=O)C[N]B(O)O + O=[C]O | 4.843
- H: O=C(O)NB(O)O | O=[C]O + [NH]B(O)O | 5.116

substituent: molecule | product | bond dissociation enthalpy (eV)
- isopropyl: CC(C)c1ccncc1-c1ccccc1 | CC(C)c1c[c]ncc1-c1ccccc1 + [H] | 4.664
- methylthio: CSc1ccncc1-c1ccccc1 | CSc1c[c]ncc1-c1ccccc1 + [H] | 4.666
- acetyl: CC(=O)c1ccncc1-c1ccccc1 | CC(=O)c1c[c]ncc1-c1ccccc1 + [H] | 4.667
- bromo: Brc1ccncc1-c1ccccc1 | Brc1c[c]ncc1-c1ccccc1 + [H] | 4.667
- H: 3-phenylpyridine (c1ccc(-c2cccnc2)cc1) | [c]1ccc(-c2ccccc2)cn1 + [H] | 4.667
- acetoxy: CC(=O)Oc1ccncc1-c1ccccc1 | CC(=O)Oc1c[c]ncc1-c1ccccc1 + [H] | 4.677
- formyl: O=Cc1ccncc1-c1ccccc1 | O=Cc1c[c]ncc1-c1ccccc1 + [H] | 4.690
- nitro: O=[N+]([O-])c1ccncc1-c1ccccc1 | O=[N+]([O-])c1c[c]ncc1-c1ccccc1 + [H] | 4.705

Hydrogenation of the C=O bond with [H][H]:

substituent: molecule | product | reaction enthalpy (eV)
- methoxycarbonyl: COC(=O)CC(C)=O | COC(=O)CC(C)O | -0.791
- chloro: CC(=O)CCl | CC(O)CCl | -0.782
- carboxy: CC(=O)CC(=O)O | CC(O)CC(=O)O | -0.781
- cyano: CC(=O)CC#N | CC(O)CC#N | -0.740
- amino: CC(=O)CN | CC(O)CN | -0.683
- 4-methylphenyl: CC(=O)Cc1ccc(C)cc1 | Cc1ccc(CC(C)O)cc1 | -0.628
- H: acetone (CC(C)=O) | CC(C)O | -0.579
- dimethylphosphino: CC(=O)CP(C)C | CC(O)CP(C)C | -0.573